**Effects of one substituent (computed, gas phase, 298.15 K, ±0.6 kcal/mol)**

**Bond dissociation enthalpy**

{"substituent": "ethyl", "molecule": "CCc1cccc2ccc(C(=O)O)cc12", "product": "CCc1cccc2[c]cc(C(=O)O)cc12 + [H]", "bond_dissociation_enthalpy_kcal_per_mol": 113.2}
{"substituent": "acetyl", "molecule": "CC(=O)c1cccc2ccc(C(=O)O)cc12", "product": "CC(=O)c1cccc2[c]cc(C(=O)O)cc12 + [H]", "bond_dissociation_enthalpy_kcal_per_mol": 113.3}
{"substituent": "formyl", "molecule": "O=Cc1cccc2ccc(C(=O)O)cc12", "product": "O=Cc1cccc2[c]cc(C(=O)O)cc12 + [H]", "bond_dissociation_enthalpy_kcal_per_mol": 113.4}
{"substituent": "acetamido", "molecule": "CC(=O)Nc1cccc2ccc(C(=O)O)cc12", "product": "CC(=O)Nc1cccc2[c]cc(C(=O)O)cc12 + [H]", "bond_dissociation_enthalpy_kcal_per_mol": 113.4}
{"substituent": "H", "molecule": "O=C(O)c1ccc2ccccc2c1", "product": "O=C(O)c1c[c]c2ccccc2c1 + [H]", "bond_dissociation_enthalpy_kcal_per_mol": 113.4}
{"substituent": "methoxy", "molecule": "COc1cccc2ccc(C(=O)O)cc12", "product": "COc1cccc2[c]cc(C(=O)O)cc12 + [H]", "bond_dissociation_enthalpy_kcal_per_mol": 113.4}
{"substituent": "ethynyl", "molecule": "C#Cc1cccc2ccc(C(=O)O)cc12", "product": "C#Cc1cccc2[c]cc(C(=O)O)cc12 + [H]", "bond_dissociation_enthalpy_kcal_per_mol": 113.5}
{"substituent": "methylsulfonyl", "molecule": "CS(=O)(=O)c1cccc2ccc(C(=O)O)cc12", "product": "CS(=O)(=O)c1cccc2[c]cc(C(=O)O)cc12 + [H]", "bond_dissociation_enthalpy_kcal_per_mol": 113.5}
{"substituent": "chloro", "molecule": "O=C(O)c1ccc2cccc(Cl)c2c1", "product": "O=C(O)c1c[c]c2cccc(Cl)c2c1 + [H]", "bond_dissociation_enthalpy_kcal_per_mol": 113.5}
{"substituent": "trifluoromethyl", "molecule": "O=C(O)c1ccc2cccc(C(F)(F)F)c2c1", "product": "O=C(O)c1c[c]c2cccc(C(F)(F)F)c2c1 + [H]", "bond_dissociation_enthalpy_kcal_per_mol": 113.6}
{"substituent": "fluoro", "molecule": "O=C(O)c1ccc2cccc(F)c2c1", "product": "O=C(O)c1c[c]c2cccc(F)c2c1 + [H]", "bond_dissociation_enthalpy_kcal_per_mol": 113.6}
{"substituent": "cyano", "molecule": "N#Cc1cccc2ccc(C(=O)O)cc12", "product": "N#Cc1cccc2[c]cc(C(=O)O)cc12 + [H]", "bond_dissociation_enthalpy_kcal_per_mol": 113.8}

{"substituent": "tert-butyl", "molecule": "CN(C)c1ccc(C(C)(C)C)cc1", "product": "CN(C)c1[c]cc(C(C)(C)C)cc1 + [H]", "bond_dissociation_enthalpy_kcal_per_mol": 110.8}
{"substituent": "isopropyl", "molecule": "CC(C)c1ccc(N(C)C)cc1", "product": "CC(C)c1c[c]c(N(C)C)cc1 + [H]", "bond_dissociation_enthalpy_kcal_per_mol": 110.9}
{"substituent": "aminomethyl", "molecule": "CN(C)c1ccc(CN)cc1", "product": "CN(C)c1[c]cc(CN)cc1 + [H]", "bond_dissociation_enthalpy_kcal_per_mol": 111.0}
{"substituent": "methylthio", "molecule": "CSc1ccc(N(C)C)cc1", "product": "CSc1c[c]c(N(C)C)cc1 + [H]", "bond_dissociation_enthalpy_kcal_per_mol": 111.0}
{"substituent": "phenyl", "molecule": "CN(C)c1ccc(-c2ccccc2)cc1", "product": "CN(C)c1[c]cc(-c2ccccc2)cc1 + [H]", "bond_dissociation_enthalpy_kcal_per_mol": 111.1}
{"substituent": "mercapto", "molecule": "CN(C)c1ccc(S)cc1", "product": "CN(C)c1[c]cc(S)cc1 + [H]", "bond_dissociation_enthalpy_kcal_per_mol": 111.2}
{"substituent": "formyl", "molecule": "CN(C)c1ccc(C=O)cc1", "product": "CN(C)c1[c]cc(C=O)cc1 + [H]", "bond_dissociation_enthalpy_kcal_per_mol": 111.3}
{"substituent": "carbamoyl", "molecule": "CN(C)c1ccc(C(N)=O)cc1", "product": "CN(C)c1[c]cc(C(N)=O)cc1 + [H]", "bond_dissociation_enthalpy_kcal_per_mol": 111.3}
{"substituent": "bromo", "molecule": "CN(C)c1ccc(Br)cc1", "product": "CN(C)c1[c]cc(Br)cc1 + [H]", "bond_dissociation_enthalpy_kcal_per_mol": 111.3}
{"substituent": "chloro", "molecule": "CN(C)c1ccc(Cl)cc1", "product": "CN(C)c1[c]cc(Cl)cc1 + [H]", "bond_dissociation_enthalpy_kcal_per_mol": 111.4}
{"substituent": "nitroamino", "molecule": "CN(C)c1ccc(N[N+](=O)[O-])cc1", "product": "CN(C)c1[c]cc(N[N+](=O)[O-])cc1 + [H]", "bond_dissociation_enthalpy_kcal_per_mol": 111.6}
{"substituent": "methylsulfonyl", "molecule": "CN(C)c1ccc(S(C)(=O)=O)cc1", "product": "CN(C)c1[c]cc(S(C)(=O)=O)cc1 + [H]", "bond_dissociation_enthalpy_kcal_per_mol": 111.7}

**Hydrolysis of the C(=O)-N bond with O**

{"substituent": "fluoro", "molecule": "O=CN(CF)CC(F)F", "product": "FCNCC(F)F + O=CO", "reaction_enthalpy_kcal_per_mol": 3.0}
{"substituent": "carboxymethyl", "molecule": "O=CN(CCC(=O)O)CC(F)F", "product": "O=C(O)CCNCC(F)F + O=CO", "reaction_enthalpy_kcal_per_mol": 7.0}
{"substituent": "hydroxy", "molecule": "O=CN(CO)CC(F)F", "product": "O=CO + OCNCC(F)F", "reaction_enthalpy_kcal_per_mol": 7.3}
{"substituent": "propargyl", "molecule": "C#CCCN(C=O)CC(F)F", "product": "C#CCCNCC(F)F + O=CO", "reaction_enthalpy_kcal_per_mol": 7.9}
{"substituent": "H", "molecule": "CN(C=O)CC(F)F", "product": "CNCC(F)F + O=CO", "reaction_enthalpy_kcal_per_mol": 8.2}
{"substituent": "vinyl", "molecule": "C=CCN(C=O)CC(F)F", "product": "C=CCNCC(F)F + O=CO", "reaction_enthalpy_kcal_per_mol": 8.6}